Calculated positions (Å), relaxed molecules. Atoms in the order of the SMILES, hydrogens last

N1: at (2.565, 1.141, 1.419)
C2: at (1.765, 0.587, 0.795)
C3: at (0.692, -0.122, 0.047)
O4: at (1.091, -0.146, -1.278)
O5: at (0.480, -1.397, 0.576)
C6: at (-0.612, 0.641, 0.293)
N7: at (-1.754, -0.068, -0.357)
O8: at (-2.753, -0.253, 0.305)
O9: at (-1.612, -0.393, -1.533)
H10: at (0.302, -0.366, -1.796)
H11: at (1.233, -1.945, 0.330)
H12: at (-0.558, 1.630, -0.153)
H13: at (-0.838, 0.692, 1.351)

SMILES: N#CC(O)(O)C[N+](=O)[O-]


C1: at (1.086, 1.808, 0.695)
S2: at (-0.685, 1.838, 1.017)
C3: at (-1.165, 0.210, 0.426)
C4: at (-0.323, -0.978, 0.825)
C5: at (-0.067, -1.328, -0.448)
C6: at (0.656, -2.400, -1.038)
N7: at (1.239, -3.259, -1.552)
C8: at (-0.852, -0.183, -1.058)
H9: at (1.582, 1.040, 1.283)
H10: at (1.463, 2.782, 0.996)
H11: at (1.301, 1.663, -0.361)
H12: at (-2.220, 0.116, 0.682)
H13: at (-0.042, -1.389, 1.783)
H14: at (-0.258, 0.549, -1.601)
H15: at (-1.718, -0.470, -1.653)

SMILES: CS[C@@H]1C=C(C#N)C1